Geometry, computed (gas phase, Å, at the energy minimum)

22
C9H9NO3
H -4.5967 0.7469 -2.0867
C 3.7736 0.2742 0.8451
C -2.1932 -0.1582 -0.2289
H 2.8407 1.6853 -0.4802
O 3.8932 -1.1156 1.0626
C 2.8099 0.6114 -0.2832
O -0.2695 -0.7011 1.0408
C -4.3920 -0.5015 -0.2449
C 1.3959 0.2201 0.0069
H 0.1373 1.1046 -1.6413
H -5.3856 -0.8303 0.0000
C 0.2254 0.5286 -0.7391
H 3.0360 -1.4164 1.3811
H 3.1324 0.1077 -1.1966
O -2.7007 0.5048 -1.3029
C -4.0412 0.2825 -1.2938
H 4.7676 0.6305 0.5822
C -0.7697 -0.0734 -0.0379
H 3.4612 0.7871 1.7591
N 1.1107 -0.5073 1.0584
C -3.1822 -0.7925 0.4565
H -3.0530 -1.3873 1.3426
SMILES: OCCc1cc(-c2ccco2)on1

36
C14H16FN2O2P
H -2.6778 -0.8623 5.7080
H -0.7775 0.6903 -4.4404
H -3.9554 0.5953 3.0902
C 0.9775 0.1413 -0.9643
C -2.0319 -0.7106 4.8437
H 2.9870 0.7283 -2.3591
C 1.0093 0.6689 -3.2689
H 0.4018 1.2974 -6.5352
H -4.6782 -0.7128 2.1378
N -2.2196 -0.6806 0.8921
H -1.8993 0.3581 4.6756
C 0.2927 0.8332 -4.4559
H 1.9447 -1.7911 3.1876
O 1.7615 -0.4581 1.6042
H 1.7276 -0.6468 -1.0786
P -2.7942 -1.5467 3.3998
C 2.3435 1.3546 -5.6296
H 1.5032 1.0579 -0.6797
C -1.6803 -0.9439 2.0763
C 0.9608 1.1721 -5.6193
H 1.7642 -0.0909 3.6490
H 3.2866 -0.6473 2.8969
C -4.2361 -0.4576 3.0974
H -1.0647 -1.1617 5.0512
O 0.2742 0.3329 -2.1758
C 2.3894 0.8452 -3.2485
C 2.2100 -0.7699 2.9264
C 0.4412 -0.5425 1.3913
C 3.0159 1.1846 -4.4393
H 2.8842 1.6175 -6.5253
N -0.3649 -0.8930 2.3706
H -1.7991 -0.1138 -1.0547
C -1.3673 -0.3296 -0.0881
H -4.9723 -0.6318 3.8814
C -0.0052 -0.2398 0.0958
F 4.3486 1.3535 -4.4128
SMILES: COc1nc(P(C)C)ncc1COc1cccc(F)c1

35
C14H14N5OP
N -0.5419 -1.0974 -0.0977
H 0.3675 1.8473 2.7630
H -2.5031 -0.3870 -1.7241
P 1.5088 0.7854 0.9134
H -1.0365 -6.5954 0.9363
C 0.3998 -4.9983 1.5530
H 1.1119 -2.8859 1.5279
H -2.9090 1.8901 -2.6331
N -1.4365 3.9874 -2.1091
H 2.9124 2.4880 -0.1589
N 0.7037 3.5219 -0.4121
N -1.3366 -4.6126 0.2324
O -2.2593 -2.3517 -0.9901
C -1.2521 -2.2516 -0.3033
C -0.7562 0.1858 -0.5943
C -2.0814 1.6851 -1.9695
C -0.5748 4.8980 -1.7168
N 0.4839 4.7152 -0.8900
H 3.1032 0.8817 -0.9054
H 0.2676 -1.1697 0.5071
C 0.1211 1.2012 -0.2217
C -0.6951 -3.4172 0.3868
C 1.3216 2.0080 2.2630
H 2.1160 1.8287 2.9876
C -1.8580 0.4376 -1.4716
C 2.9827 1.4207 0.0332
H -0.6996 5.9089 -2.0773
H -2.1660 -4.7063 -0.3280
C -0.6872 -5.5789 0.9310
C -1.2190 2.7501 -1.6195
H 1.1109 -5.5061 2.1797
C -0.1294 2.5024 -0.7528
H 3.8534 1.2129 0.6553
C 0.3975 -3.6275 1.2097
H 1.3798 3.0291 1.8958
SMILES: CP(C)c1c(NC(=O)c2ccc[nH]2)ccc2ncnnc12

20
C8H10O2
H -1.3915 2.5635 -1.8676
H 1.9615 -2.2797 0.5081
H -2.6877 -0.8293 0.0124
C -1.9299 -0.1156 -0.2535
O -2.3374 0.9150 -1.0483
H 0.8197 -2.1443 -0.9101
C -0.1595 1.1862 -0.6183
H 1.2970 2.5845 -1.2843
H -1.1100 -2.6787 0.5770
C -1.2456 1.6949 -1.2508
O 1.5826 2.1772 0.7372
H 0.7534 -0.4557 1.6627
H 1.9504 1.0041 -0.8484
C -0.1959 -2.3523 1.0494
H 0.0059 -2.8028 2.0085
H 0.8889 2.7576 1.0573
C 1.2143 1.7577 -0.5738
C -0.6112 -0.0137 0.0432
C 0.9704 -2.0422 0.1540
C 0.2247 -0.9262 0.8454
SMILES: OCc1cocc1C1CC1